**Vibrations (calculated, isolated molecules, harmonic)**

c1ccc(Nc2ccccn2)cc1, C11H10N2

Vibrational wavenumbers, cm⁻¹: 26, 50, 109, 206, 232, 319, 336, 408, 415, 438, 502, 525, 596, 618, 626, 666, 707, 754, 762, 781, 831, 847, 881, 912, 918, 981, 984, 998, 1002, 1006, 1017, 1050, 1068, 1103, 1121, 1169, 1172, 1199, 1251, 1278, 1303, 1334, 1355, 1363, 1453, 1483, 1498, 1533, 1563, 1624, 1636, 1642, 1658, 3173, 3177, 3186, 3191, 3196, 3208, 3213, 3218, 3224, 3624
Zero-point energy: 116.8 kcal/mol
Entropy at 298.15 K (vibrations below 60 cm^-1 counted as 60): 416.7 J/(mol K)
Rotational constants (GHz): 2.590, 0.421, 0.376

O=[N+]([O-])c1nnno1, CN4O3

Vibrational wavenumbers, cm⁻¹: 25, 216, 226, 433, 521, 626, 680, 684, 788, 838, 965, 1038, 1084, 1324, 1398, 1415, 1575, 1634
Zero-point energy: 22.1 kcal/mol
Entropy at 298.15 K (vibrations below 60 cm^-1 counted as 60): 331.7 J/(mol K)
Rotational constants (GHz): 5.918, 1.785, 1.372

CP(C)CC(=N)OCCN, C6H15N2OP

Vibrational wavenumbers, cm⁻¹: 29, 51, 71, 94, 140, 180, 212, 219, 236, 253, 264, 268, 326, 336, 416, 499, 556, 666, 695, 726, 768, 773, 833, 846, 860, 871, 917, 927, 938, 966, 972, 1038, 1108, 1126, 1149, 1165, 1209, 1229, 1267, 1319, 1334, 1344, 1371, 1420, 1450, 1459, 1463, 1470, 1479, 1484, 1507, 1510, 1658, 1691, 2991, 3026, 3033, 3063, 3064, 3083, 3116, 3120, 3121, 3122, 3122, 3131, 3511, 3520, 3597
Zero-point energy: 135.5 kcal/mol
Entropy at 298.15 K (vibrations below 60 cm^-1 counted as 60): 469.6 J/(mol K)
Rotational constants (GHz): 2.018, 0.583, 0.530

CN[C@]1(S)CC[C@H]2Cc3ccoc3[C@H](N)[C@H]2O1, C12H18N2O2S

Vibrational wavenumbers, cm⁻¹: 39, 79, 86, 114, 133, 155, 170, 187, 206, 244, 255, 267, 277, 288, 311, 351, 360, 404, 416, 447, 483, 513, 566, 610, 615, 662, 677, 678, 735, 749, 759, 804, 830, 859, 862, 876, 904, 916, 932, 941, 955, 987, 1043, 1058, 1062, 1065, 1080, 1110, 1120, 1133, 1140, 1155, 1165, 1173, 1201, 1220, 1232, 1236, 1252, 1257, 1282, 1311, 1338, 1353, 1361, 1376, 1382, 1389, 1410, 1423, 1455, 1469, 1476, 1489, 1492, 1499, 1504, 1534, 1546, 1664, 1681, 2714, 3005, 3022, 3040, 3043, 3056, 3065, 3068, 3078, 3089, 3099, 3110, 3139, 3252, 3288, 3485, 3556, 3569
Zero-point energy: 185.2 kcal/mol
Entropy at 298.15 K (vibrations below 60 cm^-1 counted as 60): 522.2 J/(mol K)
Rotational constants (GHz): 0.756, 0.295, 0.279